Calculated bonds broken and formed (gas phase, 298.15 K, bond dissociation enthalpies in kJ/mol, from a machine-learned potential, ±2 kJ/mol)

COCC(C)COC(C)=O + O -> COC(O)C(C)COC(C)=O + [H][H]
Broken: C-H in COCC(C)COC(C)=O 400.6, O-H in O 496.4
Formed: C-O in COC(O)C(C)COC(C)=O 426.3, H-H in [H][H] 435.4
ΔH = 897.0 - 861.7 = 35.3 kJ/mol